Calculated tautomeric equilibria (isolated molecules, 298.15 K, from a machine-learned potential, ±1.5 kJ/mol):

tautomer A,tautomer B,ΔH (A to B) (kJ/mol),ΔG (A to B) (kJ/mol)
C=CC1=NNC(=S)C1,C=Cc1cc(S)n[nH]1,-20.8,-24.3
C=CC1=NN=C(S)C1,C=Cc1cc(S)n[nH]1,-62.5,-64.8
CC=C1CC(=S)N=N1,C=Cc1cc(S)n[nH]1,-95.0,-95.9
C=Cc1cc(S)[nH]n1,C=Cc1cc(S)n[nH]1,2.6,1.4
C#CC1=C(Br)OC(=N)C1,C#Cc1cc(N)oc1Br,-8.4,-9.6